Isomers, calculated (gas phase, 298.15 K)

C9H13NO2 (±0.2 kcal/mol)

| isomer | relative enthalpy (kcal/mol) |
| --- | --- |
| CC(C)C/C(=N/O)c1ccco1 | 0.0 |
| CC(C)C/C(=N\O)c1ccco1 | 0.8 |

C15H20FNO (±0.3 kcal/mol)

| isomer | relative enthalpy (kcal/mol) |
| --- | --- |
| O[C@@H](c1cccc(F)c1)[C@@]12CCCN[C@@H]1CCC2 | 0.0 |
| O[C@@H](c1cccc(F)c1)[C@@]12CCCN[C@H]1CCC2 | 2.3 |
| O[C@@H](c1cccc(F)c1)[C@]12CCCN[C@H]1CCC2 | 2.5 |
| O[C@@H](c1cccc(F)c1)[C@]12CCCN[C@@H]1CCC2 | 6.2 |

C10H10O5 (±0.2 kcal/mol)

| isomer | relative enthalpy (kcal/mol) |
| --- | --- |
| CC(=O)O[C@@H]1COC(=O)[C@H]1c1ccco1 | 0.0 |
| CC(=O)O[C@@H]1COC(=O)[C@@H]1c1ccco1 | 0.1 |

C10H9ClN2O (±0.6 kcal/mol)

| isomer | relative enthalpy (kcal/mol) |
| --- | --- |
| CC(=O)Nc1cccc2cc(Cl)[nH]c12 | 0.0 |
| N#Cc1ccc(C[C@@H](Cl)C(N)=O)cc1 | 4.0 |
| N#Cc1ccc(CN(C=O)CCl)cc1 | 19.0 |
| N#CCN(C=O)Cc1ccc(Cl)cc1 | 23.7 |
| N#Cc1ccc([C@@H](CCCl)N=O)cc1 | 71.9 |
| N#CCC[C@@H](N=O)c1ccc(Cl)cc1 | 72.5 |

C4H9N3OS2 (±0.5 kcal/mol)

| isomer | relative enthalpy (kcal/mol) |
| --- | --- |
| CSNC(=S)NNC(C)=O | 0.0 |
| O/N=C\NN[C@@H]1CSCS1 | 49.5 |

C9H13N (±0.2 kcal/mol)

| isomer | relative enthalpy (kcal/mol) |
| --- | --- |
| C#C[C@@H]1CCC=C[C@H]1CN | 0.0 |
| C#C[C@@H]1CCC=C[C@@H]1CN | 0.5 |

C13H14F5NO4 (±1 kcal/mol)

| isomer | relative enthalpy (kcal/mol) |
| --- | --- |
| CN(C[C@@H](C(F)F)[C@@H](OC(=O)O)OC(F)(F)F)c1ccccc1 | 0.0 |
| CC(C)(c1ccoc1C(F)F)[C@@](C=O)(CC(N)=O)OC(F)(F)F | 20.6 |

C11H11F2N (±0.6 kcal/mol)

| isomer | relative enthalpy (kcal/mol) |
| --- | --- |
| N#Cc1ccc(CCCC(F)F)cc1 | 0.0 |
| N#C[C@@H](Cc1ccccc1)CC(F)F | 1.7 |